Tautomers, computed (gas phase, 298.15 K, machine-learned potential, ±1.9 kJ/mol):

tautomer A               tautomer B               ΔH (A to B) (kJ/mol)  ΔG (A to B) (kJ/mol)
CC(O)C(N)C=S             CC(=O)C(N)CS             -62.8                 -62.6
CC(O)C(N)=CS             CC(=O)C(N)CS             -28.5                 -26.5
CC(O)=C(N)CS             CC(=O)C(N)CS             -25.7                 -24.1
CC(O)C(=N)CS             CC(=O)C(N)CS             -24.5                 -24.0
CC(O)C(=N)Cc1ccc(Cl)cc1  CC(=O)C(N)Cc1ccc(Cl)cc1  -20.0                 -22.4
CC(O)C(N)=Cc1ccc(Cl)cc1  CC(=O)C(N)Cc1ccc(Cl)cc1  -24.0                 -26.5
C=C(O)C(N)Cc1ccc(Cl)cc1  CC(=O)C(N)Cc1ccc(Cl)cc1  -38.5                 -42.0
CC(O)=C(N)Cc1ccc(Cl)cc1  CC(=O)C(N)Cc1ccc(Cl)cc1  -25.5                 -26.4
C=C(O)CC(C)N             CC(=O)CC(C)N             -41.0                 -47.3
CC(O)=CC(C)N             CC(=O)CC(C)N             -31.4                 -35.9
C=C(O)CC(N)C(C)(C)C      CC(=O)CC(N)C(C)(C)C      -44.5                 -52.6
CC(O)=CC(N)C(C)(C)C      CC(=O)CC(N)C(C)(C)C      -24.8                 -30.9
CC(O)=CC(N)C=C(N)O       CC(=O)CC(N)CC(N)=O       -136.8                -138.4
CC(O)=CC(N)CC(N)=O       CC(=O)CC(N)CC(N)=O       -34.2                 -35.0
C=C(O)CC(N)C=C(N)O       CC(=O)CC(N)CC(N)=O       -144.5                -151.6
CC(O)=CC(N)CC(=N)O       CC(=O)CC(N)CC(N)=O       -100.9                -103.9
CC(O)=CC(N)CCO           CC(=O)CC(N)CCO           -34.7                 -39.8
C=C(O)CC(N)CCO           CC(=O)CC(N)CCO           -42.0                 -46.5